**Computed geometry and vibrations of CO[C@H]1CS[C@@H](P(C)C)[C@H]1CNC(C)=O, C10H20NO2PS (isolated molecules, Å, at the energy minimum)**

Vibrational wavenumbers, cm⁻¹: 43, 50, 57, 77, 84, 100, 110, 118, 142, 162, 186, 194, 213, 214, 240, 253, 265, 286, 297, 309, 375, 401, 458, 475, 510, 574, 608, 637, 677, 688, 692, 729, 770, 804, 828, 862, 879, 905, 911, 932, 964, 968, 1006, 1017, 1050, 1061, 1074, 1124, 1140, 1154, 1165, 1185, 1195, 1227, 1241, 1260, 1284, 1296, 1306, 1315, 1331, 1352, 1374, 1390, 1407, 1421, 1465, 1466, 1475, 1478, 1482, 1482, 1484, 1494, 1502, 1510, 1530, 1559, 1729, 2973, 3002, 3010, 3024, 3026, 3055, 3066, 3074, 3076, 3085, 3111, 3113, 3124, 3129, 3129, 3138, 3142, 3144, 3145, 3638
Zero-point energy: 779.3 kJ/mol
Entropy at 298.15 K (vibrations below 60 cm^-1 counted as 60): 581.4 J/(mol K)
Rotational constants (GHz): 0.507, 0.463, 0.275

35
CO[C@H]1CS[C@@H](P(C)C)[C@H]1CNC(C)=O C10H20NO2PS
H 1.557 2.543 -3.060
C 0.491 2.323 -3.048
H -1.885 -4.280 -0.707
H -0.041 3.153 -2.580
C -1.648 0.764 -2.153
H 1.889 -0.959 -0.113
H 3.068 0.495 1.468
S 2.215 1.929 -0.290
O -1.399 -2.356 1.159
H -0.672 0.709 3.821
C 0.314 0.297 0.679
H 0.276 -1.900 -1.461
C -1.858 -3.238 -1.017
H -0.683 -0.865 2.976
H 1.075 -1.601 1.319
C 0.488 1.327 -0.440
H -0.748 0.159 0.890
P 0.191 0.740 -2.171
N 0.086 -1.890 -0.475
C 1.010 0.952 1.885
H 0.129 -0.699 4.548
H -2.026 -0.043 -1.527
H -2.879 -2.862 -1.008
C 0.924 -1.073 0.380
H 2.814 2.154 2.036
H -2.017 0.609 -3.166
C -0.098 -0.198 3.612
C -1.049 -2.459 -0.009
H 0.440 1.853 2.152
H 0.155 2.222 -4.080
H -0.181 2.173 -0.253
C 2.403 1.356 1.424
H -2.036 1.713 -1.780
O 1.148 0.129 3.014
H -1.455 -3.176 -2.026